## Geometry and vibrations (calculated, isolated molecules, Å, at the energy minimum)

### C1C[C@@H]2CCSCC[C@H]2[C@H]2CCSC[C@@H]2C1, C14H24S2

40
C1C[C@@H]2CCSCC[C@H]2[C@H]2CCSC[C@@H]2C1 C14H24S2
C -2.70 0.27 0.10
C -2.00 -0.66 -0.89
C -0.70 -0.12 -1.48
C -0.41 -0.90 -2.77
C 0.90 -0.58 -3.48
S 1.33 1.17 -3.56
C 2.18 1.32 -1.97
C 1.31 1.23 -0.72
C 0.54 -0.09 -0.54
C 0.24 -0.38 0.94
C 1.53 -0.61 1.73
C 1.28 -1.35 3.03
S -0.07 -0.61 4.01
C -0.28 0.92 3.08
C -0.67 0.69 1.61
C -2.14 0.30 1.51
H -3.75 -0.02 0.16
H -2.69 1.28 -0.32
H -2.68 -0.83 -1.73
H -1.85 -1.65 -0.44
H -0.90 0.91 -1.78
H -0.42 -1.97 -2.55
H -1.24 -0.71 -3.46
H 0.86 -0.93 -4.52
H 1.75 -1.09 -3.02
H 2.67 2.29 -2.00
H 2.96 0.56 -1.94
H 1.98 1.38 0.13
H 0.60 2.06 -0.72
H 1.20 -0.90 -0.85
H -0.30 -1.33 0.98
H 2.22 -1.21 1.12
H 2.04 0.33 1.93
H 2.19 -1.38 3.64
H 0.99 -2.38 2.82
H -1.06 1.47 3.59
H 0.64 1.51 3.15
H -0.53 1.65 1.10
H -2.73 1.02 2.10
H -2.27 -0.67 1.99

Harmonic vibrations (cm^-1): 38, 78, 88, 134, 147, 169, 191, 211, 250, 271, 285, 309, 317, 343, 371, 400, 416, 464, 472, 490, 503, 515, 578, 659, 672, 688, 707, 724, 760, 799, 807, 835, 859, 875, 897, 903, 922, 967, 978, 989, 1002, 1023, 1027, 1045, 1057, 1065, 1095, 1098, 1107, 1124, 1138, 1140, 1154, 1176, 1188, 1205, 1222, 1240, 1244, 1248, 1256, 1283, 1287, 1302, 1312, 1319, 1325, 1334, 1338, 1342, 1345, 1357, 1382, 1388, 1394, 1396, 1397, 1402, 1413, 1418, 1462, 1472, 1473, 1484, 1486, 1491, 1496, 1497, 1503, 1508, 2986, 3005, 3005, 3011, 3012, 3016, 3020, 3026, 3028, 3030, 3032, 3048, 3050, 3053, 3056, 3060, 3067, 3068, 3072, 3081, 3094, 3102, 3104, 3105
Zero-point energy: 226.8 kcal/mol
Entropy at 298.15 K (vibrations below 60 cm^-1 counted as 60): 506.0 J/(mol K)
Rotational constants (GHz): 0.802, 0.261, 0.228

### C1C[C@@H]2CCSCC[C@H]2[C@H]2CCSC[C@H]2C1, C14H24S2

40
C1C[C@@H]2CCSCC[C@H]2[C@H]2CCSC[C@H]2C1 C14H24S2
C 0.42 1.66 -2.25
C 0.90 2.08 -0.85
C 0.04 1.59 0.32
C 0.41 2.43 1.54
C -0.24 2.03 2.87
S -1.98 1.56 2.76
C -1.77 -0.18 2.34
C -1.26 -0.51 0.94
C 0.13 0.05 0.60
C 0.91 -0.74 -0.48
C 1.49 -2.08 0.03
C 0.59 -3.31 0.02
S -0.06 -3.66 -1.63
C -0.77 -2.03 -1.96
C 0.23 -0.88 -1.85
C -0.45 0.41 -2.31
H -0.17 2.47 -2.68
H 1.28 1.53 -2.91
H 1.93 1.79 -0.69
H 0.90 3.18 -0.81
H -1.00 1.81 0.08
H 1.50 2.41 1.68
H 0.14 3.46 1.32
H -0.18 2.86 3.57
H 0.28 1.19 3.33
H -2.76 -0.62 2.47
H -1.12 -0.62 3.10
H -1.98 -0.15 0.21
H -1.25 -1.60 0.87
H 0.75 -0.06 1.50
H 1.80 -0.14 -0.66
H 2.35 -2.32 -0.61
H 1.88 -1.93 1.04
H -0.23 -3.23 0.73
H 1.17 -4.19 0.29
H -1.14 -2.09 -2.99
H -1.64 -1.87 -1.32
H 1.03 -1.11 -2.56
H -0.79 0.27 -3.34
H -1.35 0.57 -1.72

Harmonic vibrations (cm^-1): 57, 78, 85, 135, 178, 196, 208, 233, 247, 262, 280, 293, 317, 332, 350, 381, 419, 437, 448, 486, 504, 540, 576, 663, 689, 707, 723, 750, 768, 772, 780, 812, 846, 862, 901, 921, 941, 953, 964, 974, 990, 1004, 1012, 1052, 1061, 1077, 1089, 1101, 1113, 1123, 1146, 1151, 1166, 1172, 1182, 1203, 1228, 1231, 1248, 1255, 1262, 1277, 1300, 1304, 1312, 1316, 1325, 1332, 1344, 1348, 1365, 1377, 1380, 1384, 1391, 1392, 1398, 1408, 1417, 1420, 1460, 1467, 1473, 1476, 1485, 1486, 1492, 1496, 1502, 1521, 2983, 3002, 3005, 3013, 3023, 3026, 3029, 3033, 3039, 3045, 3047, 3050, 3054, 3056, 3062, 3064, 3066, 3070, 3084, 3093, 3100, 3104, 3106, 3117
Zero-point energy: 227.1 kcal/mol
Entropy at 298.15 K (vibrations below 60 cm^-1 counted as 60): 503.8 J/(mol K)
Rotational constants (GHz): 0.675, 0.303, 0.249

### CC(=O)Nc1c(CCO)c(C(N)=O)c(S(N)(=O)=O)n1B(O)O, C9H15BN4O7S

37
CC(=O)Nc1c(CCO)c(C(N)=O)c(S(N)(=O)=O)n1B(O)O C9H15BN4O7S
C -1.76 3.15 2.61
C -0.74 2.48 1.73
O 0.36 2.96 1.50
N -1.12 1.26 1.24
C -0.36 0.48 0.38
C -0.86 -0.34 -0.61
C -2.30 -0.51 -0.97
C -3.08 -1.39 -0.01
O -3.19 -0.70 1.24
C 0.26 -0.93 -1.23
C 0.17 -1.93 -2.34
N 0.95 -3.03 -2.19
O -0.62 -1.80 -3.25
C 1.40 -0.41 -0.62
S 3.02 -0.58 -1.22
N 2.79 -0.56 -2.83
O 3.77 0.58 -0.83
O 3.53 -1.88 -0.93
N 1.01 0.46 0.40
B 1.78 0.89 1.62
O 3.04 1.36 1.60
O 1.18 0.59 2.80
H -2.78 2.87 2.35
H -1.63 4.22 2.53
H -1.57 2.85 3.64
H -2.02 0.87 1.47
H -2.37 -0.94 -1.97
H -2.79 0.46 -1.00
H -2.55 -2.34 0.14
H -4.07 -1.59 -0.40
H -3.51 -1.31 1.91
H 1.71 -3.04 -1.53
H 0.97 -3.67 -2.97
H 3.45 -1.17 -3.30
H 2.77 0.38 -3.22
H 3.44 1.38 0.72
H 1.72 0.89 3.53

Harmonic vibrations (cm^-1): 35, 42, 56, 62, 64, 69, 83, 92, 95, 131, 146, 150, 172, 179, 190, 212, 221, 245, 261, 264, 288, 302, 309, 327, 362, 388, 398, 426, 447, 461, 471, 490, 497, 517, 552, 561, 583, 590, 604, 624, 641, 652, 675, 686, 692, 716, 743, 766, 815, 870, 892, 917, 974, 991, 1029, 1037, 1059, 1060, 1091, 1096, 1097, 1124, 1137, 1178, 1181, 1216, 1267, 1280, 1301, 1307, 1343, 1372, 1381, 1387, 1397, 1408, 1446, 1476, 1481, 1485, 1494, 1516, 1518, 1526, 1544, 1592, 1636, 1645, 1743, 1745, 3027, 3040, 3054, 3078, 3122, 3130, 3167, 3529, 3546, 3567, 3646, 3705, 3728, 3861, 3867
Zero-point energy: 175.3 kcal/mol
Entropy at 298.15 K (vibrations below 60 cm^-1 counted as 60): 671.2 J/(mol K)
Rotational constants (GHz): 0.341, 0.248, 0.162

### C#C[C@@]1([P@](C)CCN)CN[C@@H]1CNc1ccc(COC)nc1, C16H25N4OP

47
C#C[C@@]1([P@](C)CCN)CN[C@@H]1CNc1ccc(COC)nc1 C16H25N4OP
C 2.01 0.11 2.22
C 0.83 0.37 2.27
C -0.59 0.67 2.32
P -1.62 -0.87 2.48
C -1.00 -1.47 4.11
C -0.70 -2.04 1.37
C -1.61 -3.10 0.77
N -2.67 -2.46 -0.02
C -1.00 1.74 3.37
N -1.71 2.51 2.33
C -1.08 1.72 1.26
C -2.08 1.34 0.17
N -1.62 0.36 -0.78
C -0.59 0.55 -1.65
C -0.07 -0.53 -2.38
C 0.97 -0.32 -3.27
C 1.49 0.96 -3.41
C 2.63 1.22 -4.37
O 3.66 0.25 -4.29
C 4.36 0.33 -3.07
N 1.02 2.00 -2.73
C 0.00 1.80 -1.88
H 3.05 -0.09 2.17
H -1.41 -0.86 4.92
H -1.36 -2.49 4.25
H 0.09 -1.46 4.16
H -0.25 -1.46 0.57
H 0.12 -2.51 1.93
H -1.03 -3.74 0.11
H -2.02 -3.74 1.57
H -3.35 -2.05 0.60
H -3.15 -3.15 -0.58
H -1.64 1.40 4.18
H -0.12 2.24 3.79
H -1.49 3.49 2.32
H -0.20 2.20 0.82
H -2.97 0.94 0.66
H -2.38 2.26 -0.33
H -1.96 -0.59 -0.67
H -0.50 -1.52 -2.25
H 1.39 -1.14 -3.83
H 3.02 2.23 -4.17
H 2.28 1.19 -5.40
H 4.80 1.32 -2.94
H 5.15 -0.42 -3.11
H 3.70 0.12 -2.22
H -0.35 2.68 -1.36

Harmonic vibrations (cm^-1): 4, 12, 24, 49, 54, 67, 92, 108, 116, 117, 132, 140, 146, 158, 170, 190, 210, 218, 237, 259, 273, 300, 312, 328, 334, 343, 383, 423, 447, 450, 467, 502, 507, 515, 528, 559, 591, 628, 644, 645, 654, 664, 681, 722, 736, 780, 797, 842, 845, 855, 875, 894, 902, 909, 917, 941, 954, 977, 978, 996, 1015, 1021, 1023, 1038, 1045, 1087, 1106, 1125, 1138, 1142, 1144, 1146, 1174, 1186, 1192, 1214, 1221, 1256, 1269, 1272, 1285, 1296, 1301, 1322, 1330, 1336, 1351, 1352, 1374, 1380, 1390, 1414, 1419, 1426, 1451, 1472, 1476, 1478, 1491, 1497, 1500, 1517, 1519, 1520, 1538, 1570, 1636, 1649, 1650, 2156, 2992, 2998, 3001, 3023, 3027, 3039, 3044, 3049, 3057, 3076, 3088, 3091, 3108, 3110, 3115, 3129, 3136, 3168, 3171, 3196, 3459, 3474, 3490, 3544, 3577
Zero-point energy: 249.7 kcal/mol
Entropy at 298.15 K (vibrations below 60 cm^-1 counted as 60): 683.5 J/(mol K)
Rotational constants (GHz): 0.409, 0.149, 0.141